Computed reaction energies (isolated molecules, 298.15 K, ±3 kJ/mol)

reaction	type	heat of reaction (kJ/mol)	Gibbs energy of reaction (kJ/mol)
CC(CC=O)C1CO1 + chlorine, ClCl = CC(CC=O)C1(Cl)CO1 + hydrogen chloride, Cl	chlorination of a saturated carbon	-136	-132
CC(CC=O)C1CO1 + hydrogen, [H][H] = CC(CCO)C1CO1	hydrogenation of the C=O bond	-75	-36
CC(CC=O)C1CO1 + water, O = CC(CC(O)O)C1CO1	hydration of the carbonyl group	-35	16
CC(CC=O)C1CO1 + water, O = CC(CC=O)C(O)CO	opening of the epoxide with water	-93	-45
CC(CC=O)CC(=O)O + hydrogen, [H][H] = CC(CCO)CC(=O)O	hydrogenation of the C=O bond	-70	-32
CC(CC=O)CC(=O)O + methylamine, CN = CN=CCC(C)CC(=O)O + water, O	imine formation with methylamine	-24	-13
CC(CC=O)CC(=O)O + hydroxylamine, NO = CC(CC=NO)CC(=O)O + water, O	oxime formation	-54	-50
CC(CC=O)CC(=O)O + chlorine, ClCl = CC(Cl)(CC=O)CC(=O)O + hydrogen chloride, Cl	chlorination of a saturated carbon	-130	-125
CC(CC=O)CC1CC1 + methane, C = CC(C)CC1CC1 + acetaldehyde, CC=O	exchange of groups with methane	11	1
CC(CC=O)CC1CC1 + hydrogen cyanide, C#N = CC(CC(O)C#N)CC1CC1	addition of hydrogen cyanide to the carbonyl group	-52	-6
CC(CC=O)CC1CC1 + methylamine, CN = CN=CCC(C)CC1CC1 + water, O	imine formation with methylamine	-18	-11
CC(CC=O)CC1CC1 + hydrogen, [H][H] = CC(CCO)CC1CC1	hydrogenation of the C=O bond	-65	-29
CC(CC=O)CC=O + hydrogen, [H][H] = CC(CC=O)CCO	hydrogenation of the C=O bond	-76	-36
CC(CC=O)CC=O + methylamine, CN = CN=CCC(C)CC=O + water, O	imine formation with methylamine	-21	-16
CC(CC=O)CC=O + hydrogen cyanide, C#N = CC(CC=O)CC(O)C#N	addition of hydrogen cyanide to the carbonyl group	-59	-9
CC(CC=O)CC=O + methanol, CO = COC(O)CC(C)CC=O	addition of methanol to the carbonyl group	-58	0
CC(CC=O)CCO + methanol, CO = COC(O)CC(C)CCO	addition of methanol to the carbonyl group	-37	13
CC(CC=O)CCO + chlorine, ClCl = CC(Cl)(CC=O)CCO + hydrogen chloride, Cl	chlorination of a saturated carbon	-128	-128
CC(CC=O)CCO + methane, C = CC(C)CC=O + ethanol, CCO	exchange of groups with methane	18	5
CC(CC=O)CCO + hydrogen, [H][H] = CC(CCO)CCO	hydrogenation of the C=O bond	-60	-24
CC(CC=O)CS(C)(=O)=O + methane, C = formaldehyde, C=O + CCC(C)CS(C)(=O)=O	exchange of groups with methane	53	43
CC(CC=O)CS(C)(=O)=O + water, O = CC(CC(O)O)CS(C)(=O)=O	hydration of the carbonyl group	-31	18
CC(CC=O)CS(C)(=O)=O + hydrogen, [H][H] = CC(CCO)CS(C)(=O)=O	hydrogenation of the C=O bond	-74	-36
CC(CC=O)CS(C)(=O)=O + hydroxylamine, NO = CC(CC=NO)CS(C)(=O)=O + water, O	oxime formation	-47	-46
CC(CC=O)C[N+](=O)[O-] + hydrogen peroxide, OO = CC(CC(=O)O)C[N+](=O)[O-] + water, O	oxidation of the C(=O)-H group with hydrogen peroxide	-371	-365
CC(CC=O)C[N+](=O)[O-] + chlorine, ClCl = CC(C[N+](=O)[O-])C(Cl)C=O + hydrogen chloride, Cl	chlorination of a saturated carbon	-110	-107
CC(CC=O)C[N+](=O)[O-] + methane, C = propanal, CCC=O + CCC[N+](=O)[O-]	exchange of groups with methane	16	4
CC(CC=O)C[N+](=O)[O-] + methylamine, CN = CN=CCC(C)C[N+](=O)[O-] + water, O	imine formation with methylamine	-22	-16
CC(CC=O)Cc1ccccc1 + chlorine, ClCl = CC(Cl)(CC=O)Cc1ccccc1 + hydrogen chloride, Cl	chlorination of a saturated carbon	-135	-128
CC(CC=O)Cc1ccccc1 + hydrogen cyanide, C#N = CC(Cc1ccccc1)CC(O)C#N	addition of hydrogen cyanide to the carbonyl group	-53	-6
CC(CC=O)Cc1ccccc1 + chlorine, ClCl = CC(CC=O)Cc1ccc(Cl)cc1 + hydrogen chloride, Cl	chlorination of the aromatic ring	-124	-121
CC(CC=O)Cc1ccccc1 + nitric acid, O[N+](=O)[O-] = CC(CC=O)Cc1ccccc1[N+](=O)[O-] + water, O	nitration of the aromatic ring with nitric acid	-116	-109
CC(CC=O)N(C)C + chlorine, ClCl = CC(CC=O)N(C)CCl + hydrogen chloride, Cl	chlorination of a saturated carbon	-139	-136
CC(CC=O)N(C)C + methylamine, CN = CN=CCC(C)N(C)C + water, O	imine formation with methylamine	-20	-14
CC(CC=O)N(C)C + hydrogen peroxide, OO = CC(CC(=O)O)N(C)C + water, O	oxidation of the C(=O)-H group with hydrogen peroxide	-379	-370
CC(CC=O)N(C)C + hydrogen, [H][H] = CC(CCO)N(C)C	hydrogenation of the C=O bond	-81	-41
CC(CC=O)OC(F)(F)F + methane, C = ethane, CC + O=CCCOC(F)(F)F	exchange of groups with methane	27	21
CC(CC=O)OC(F)(F)F + hydroxylamine, NO = CC(CC=NO)OC(F)(F)F + water, O	oxime formation	-55	-49
CC(CC=O)OC(F)(F)F + hydrogen cyanide, C#N = CC(CC(O)C#N)OC(F)(F)F	addition of hydrogen cyanide to the carbonyl group	-59	-12
CC(CC=O)OC(F)(F)F + water, O = CC(CC(O)O)OC(F)(F)F	hydration of the carbonyl group	-34	14
CC(CC=O)S(C)(=O)=O + hydrogen, [H][H] = CC(CCO)S(C)(=O)=O	hydrogenation of the C=O bond	-76	-35
CC(CC=O)S(C)(=O)=O + hydrogen cyanide, C#N = CC(CC(O)C#N)S(C)(=O)=O	addition of hydrogen cyanide to the carbonyl group	-54	-4
CC(CC=O)S(C)(=O)=O + chlorine, ClCl = CS(=O)(=O)C(CCl)CC=O + hydrogen chloride, Cl	chlorination of a saturated carbon	-111	-107
CC(CC=O)S(C)(=O)=O + hydrogen peroxide, OO = CC(CC(=O)O)S(C)(=O)=O + water, O	oxidation of the C(=O)-H group with hydrogen peroxide	-369	-364
CC(CC=O)[N+](=O)[O-] + hydrogen peroxide, OO = CC(CC(=O)O)[N+](=O)[O-] + water, O	oxidation of the C(=O)-H group with hydrogen peroxide	-371	-366
CC(CC=O)[N+](=O)[O-] + methylamine, CN = CN=CCC(C)[N+](=O)[O-] + water, O	imine formation with methylamine	-26	-20
CC(CC=O)[N+](=O)[O-] + methanol, CO = COC(O)CC(C)[N+](=O)[O-]	addition of methanol to the carbonyl group	-54	0
CC(CC=O)[N+](=O)[O-] + water, O = CC(CC(O)O)[N+](=O)[O-]	hydration of the carbonyl group	-33	18